# Conformers, computed (gas phase, atoms numbered as in the SMILES, hydrogens last, machine-learned potential, ±0.004 eV)

## C[Si](C)(C)/N=C\C=C/N

conformer	shape	energy above the lowest (eV)
1	C1-Si2-N5-C6 61°; N5-C6-C7-C8 -180°; C7-C8-N9-H22 159°	0.000
2	C1-Si2-N5-C6 69°; N5-C6-C7-C8 179°; C7-C8-N9-H22 159°	0.003

## C[Si](C)(C)/N=C\C=C\N

conformer	shape	energy above the lowest (eV)
1	C1-Si2-N5-C6 178°; N5-C6-C7-C8 -179°; C7-C8-N9-H22 -16°	0.000
2	C1-Si2-N5-C6 -146°; N5-C6-C7-C8 -30°; C7-C8-N9-H22 14°	0.180